Conformers (calculated, gas phase, atoms numbered as in the SMILES, hydrogens last, ±0.1 kcal/mol):

CS(=O)(=O)[C@@H]1CC[C@@H](c2cccs2)C1=O:

conformer,shape,energy above the lowest (kcal/mol)
1,C1-S2-C5-C6 -177°; C7-C8-C9-C10 148°,0.00
2,C1-S2-C5-C6 -177°; C7-C8-C9-C10 -132°,0.00
3,C1-S2-C5-C6 -176°; C7-C8-C9-C10 9°,0.30
4,C1-S2-C5-C6 -177°; C7-C8-C9-C10 -144°,0.38
5,C1-S2-C5-C6 -176°; C7-C8-C9-C10 113°,0.56

CS(=O)(=O)[C@@H]1CC[C@H](c2cccs2)C1=O:

conformer,shape,energy above the lowest (kcal/mol)
1,C1-S2-C5-C6 -177°; C7-C8-C9-C10 -58°,0.00
2,C1-S2-C5-C6 -177°; C7-C8-C9-C10 -51°,0.00
3,C1-S2-C5-C6 -177°; C7-C8-C9-C10 125°,0.36
4,C1-S2-C5-C6 -176°; C7-C8-C9-C10 -89°,1.19
5,C1-S2-C5-C6 -178°; C7-C8-C9-C10 -158°,1.34

C[S@@](=O)[C@@H]1CC[C@@H]([C@@H]2CO2)C1=O:

conformer,shape,energy above the lowest (kcal/mol)
1,C1-S2-C4-C5 -165°; C6-C7-C8-C9 151°,0.00
2,C1-S2-C4-C5 -76°; C6-C7-C8-C9 150°,0.91
3,C1-S2-C4-C5 -166°; C6-C7-C8-C9 19°,1.37
4,C1-S2-C4-C5 -65°; C6-C7-C8-C9 140°,1.77